Vibrations (computed, gas phase, harmonic)

C=C(C)[C@@H]1C(=O)NC(=O)[C@H]1[SiH3], C7H11NO2Si:

Harmonic vibrations (cm^-1): 20, 62, 114, 128, 130, 141, 170, 191, 254, 336, 408, 453, 483, 524, 562, 596, 628, 658, 663, 682, 733, 742, 849, 868, 910, 925, 934, 958, 961, 967, 1005, 1043, 1066, 1082, 1136, 1192, 1224, 1284, 1304, 1318, 1359, 1375, 1419, 1457, 1493, 1503, 1707, 1792, 1835, 2255, 2261, 2290, 3030, 3050, 3073, 3090, 3135, 3147, 3238, 3624
Zero-point energy: 442 kJ/mol
Entropy at 298.15 K (vibrations below 60 cm^-1 counted as 60): 451.5 J/(mol K)
Rotational constants (GHz): 1.191, 0.831, 0.635

C=C(C)[C@@H]1C(=O)NC(=O)[C@@H]1c1ccco1, C11H11NO3:

Harmonic vibrations (cm^-1): 42, 49, 72, 92, 134, 140, 169, 202, 219, 293, 319, 348, 413, 443, 487, 538, 606, 609, 638, 642, 680, 689, 731, 749, 763, 793, 833, 867, 884, 895, 911, 926, 936, 974, 995, 1032, 1036, 1072, 1077, 1108, 1168, 1186, 1213, 1227, 1259, 1264, 1303, 1319, 1341, 1367, 1379, 1419, 1427, 1456, 1495, 1500, 1549, 1645, 1707, 1803, 1844, 3027, 3029, 3091, 3114, 3133, 3149, 3240, 3263, 3277, 3294, 3622
Zero-point energy: 535 kJ/mol
Entropy at 298.15 K (vibrations below 60 cm^-1 counted as 60): 479.6 J/(mol K)
Rotational constants (GHz): 0.985, 0.539, 0.419

C=C(C)[C@@H]1C(=O)NC(=O)[C@H]1c1ccco1, C11H11NO3:

Harmonic vibrations (cm^-1): 24, 42, 52, 78, 117, 132, 150, 184, 225, 293, 320, 348, 412, 474, 486, 530, 603, 608, 626, 642, 661, 695, 732, 734, 750, 817, 832, 868, 880, 896, 908, 927, 946, 967, 1014, 1031, 1047, 1070, 1088, 1103, 1182, 1186, 1203, 1229, 1262, 1286, 1302, 1329, 1334, 1361, 1378, 1419, 1424, 1458, 1492, 1505, 1552, 1653, 1707, 1805, 1846, 3029, 3066, 3077, 3093, 3134, 3146, 3237, 3261, 3271, 3295, 3622
Zero-point energy: 535 kJ/mol
Entropy at 298.15 K (vibrations below 60 cm^-1 counted as 60): 486.4 J/(mol K)
Rotational constants (GHz): 0.901, 0.498, 0.388

C=C[C@@H]1C(=O)NC(=O)[C@@H]1C, C7H9NO2:

Harmonic vibrations (cm^-1): 39, 69, 130, 204, 235, 260, 275, 344, 390, 446, 546, 586, 630, 649, 714, 719, 745, 813, 878, 935, 948, 1006, 1014, 1046, 1075, 1141, 1180, 1216, 1255, 1292, 1317, 1334, 1340, 1362, 1374, 1414, 1467, 1507, 1508, 1696, 1802, 1843, 3043, 3048, 3095, 3124, 3143, 3148, 3169, 3243, 3624
Zero-point energy: 403 kJ/mol
Entropy at 298.15 K (vibrations below 60 cm^-1 counted as 60): 401.2 J/(mol K)
Rotational constants (GHz): 2.056, 1.153, 0.814

C=C[C@@H]1C(=O)NC(=O)[C@H]1C#CC, C9H9NO2:

Harmonic vibrations (cm^-1): 6, 38, 65, 103, 118, 134, 179, 247, 266, 309, 383, 418, 440, 469, 525, 600, 626, 638, 653, 661, 745, 847, 905, 938, 948, 1004, 1029, 1032, 1057, 1059, 1159, 1178, 1203, 1221, 1253, 1319, 1323, 1345, 1377, 1381, 1421, 1460, 1492, 1492, 1694, 1809, 1851, 2328, 3022, 3034, 3052, 3128, 3129, 3150, 3176, 3243, 3622
Zero-point energy: 426 kJ/mol
Entropy at 298.15 K (vibrations below 60 cm^-1 counted as 60): 458.4 J/(mol K)
Rotational constants (GHz): 1.237, 0.695, 0.499

C=C[C@@H]1C(=O)NC(=O)[C@@H]1C#N, C7H6N2O2:

Harmonic vibrations (cm^-1): 32, 65, 130, 133, 157, 232, 309, 347, 405, 447, 475, 551, 600, 626, 652, 706, 742, 777, 824, 921, 939, 958, 1001, 1012, 1089, 1175, 1206, 1217, 1272, 1296, 1326, 1334, 1353, 1379, 1467, 1699, 1818, 1859, 2298, 3062, 3111, 3151, 3175, 3248, 3620
Zero-point energy: 324 kJ/mol
Entropy at 298.15 K (vibrations below 60 cm^-1 counted as 60): 413.0 J/(mol K)
Rotational constants (GHz): 1.459, 1.086, 0.717